Electron affinities of radicals, computed (gas phase, 298.15 K, machine-learned potential, ±1.9 kJ/mol):

radical,anion,electron affinity (kJ/mol)
CC([NH])CCN(C)C,CC([NH-])CCN(C)C,85.1
CC([NH])CCC1CC1,CC([NH-])CCC1CC1,89.0
CC([NH])CCC(C)(C)C,CC([NH-])CCC(C)(C)C,91.0